Calculated isomers of C6H9ClSi (gas phase, 298.15 K, machine-learned potential, ±0.18 kcal/mol)

| isomer | ΔH relative to the lowest isomer listed (kcal/mol) |
| --- | --- |
| [SiH3]/C=C/C=C\C=C\Cl | 2.0 |
| [SiH3]/C=C/C=C\C=C/Cl | 1.7 |
| [SiH3]/C=C/C=C/C=C/Cl | 0.5 |
| [SiH3]/C=C/C=C/C=C\Cl | 0.0 |